## Deprotonation enthalpies (calculated, gas phase, 298.15 K, from a machine-learned potential, ±0.016 eV)

### OOCCl

ion formed: atom, deprotonation enthalpy (eV)
[O-]OCCl: O, 15.468

### OOCF

[O-]OCF: O, 15.757